**Electron affinities of radicals, computed (isolated molecules, 298.15 K, machine-learned potential, ±2 kJ/mol)**

radical: anion; electron affinity (kJ/mol)
- N[C]1CC(CO)OC1=O: N[C-]1CC(CO)OC1=O; 129
- [NH]C1CC(CO)OC1=O: [NH-]C1CC(CO)OC1=O; 164
- NC1CC(C[O])OC1=O: NC1CC(C[O-])OC1=O; 272